**Reaction thermochemistry (calculated, gas phase, 298.15 K, ±0.6 kcal/mol)**

| reaction | ΔH (kcal/mol) |
| --- | --- |
| NC1CC(=O)N(F)C1 + ClCl -> NC1CN(F)C(=O)C1Cl + Cl | -26.2 |
| NC1CC(=O)N(F)C1 + ClCl -> NC1(Cl)CC(=O)N(F)C1 + Cl | -32.7 |